# Computed reaction enthalpies from bond strengths (isolated molecules, 298.15 K, bond dissociation enthalpies in kcal/mol, machine-learned potential, ±0.5 kcal/mol)

C#Cc1cccnc1C(=O)O + N (ammonia) → C#CN (aminoacetylene) + O=C(O)c1ccccn1 (2-carboxypyridine); broken C-C in C#Cc1cccnc1C(=O)O 138.3, N-H in N (ammonia) 107.2; formed C-N in C#CN (aminoacetylene) 120.8, C-H in O=C(O)c1ccccn1 (2-carboxypyridine) 115.8; ΔH 245.5 - 236.6 = 8.9 kcal/mol